Geometry, computed (isolated molecules, Å, at the energy minimum)

39
C13H18BrF3O3S
Br 1.1930 -2.0771 1.0676
F -0.9567 2.9471 2.1878
C 1.1643 -0.3181 -3.4841
C -0.3712 -0.3411 3.2844
C -0.2390 0.4856 0.8588
H 0.2267 0.2005 -3.6960
C 2.1917 0.6417 -2.9023
H 2.3034 1.4691 -3.6081
C 0.0554 2.7932 1.3207
C -0.2077 -0.9616 -1.1759
H 2.5642 1.9996 -1.2965
H -2.8919 -1.2188 2.2193
C -1.1133 -0.0680 1.9893
H -0.5770 -0.0435 -1.6443
C -1.4200 -1.8371 -0.8604
C 0.6409 -0.4922 0.0285
H 3.1595 0.1381 -2.8476
H -3.3336 -1.8982 0.0475
F 1.0017 3.6553 1.6400
O 0.5831 1.5692 1.3378
H -1.9130 -2.0288 -1.8135
H 1.5265 -0.7279 -4.4270
H -1.7840 0.7551 2.2507
C -2.0119 -1.2517 1.5798
H -2.7731 -0.2695 -0.2068
H 0.8732 1.6767 -1.5346
H -1.5067 -2.1905 1.7980
H -0.6784 -1.0682 4.9719
H -1.0738 -2.8033 -0.4870
C -2.4489 -1.2638 0.1165
H 2.4404 0.5557 0.4738
C 1.8566 1.2010 -1.5201
H -0.9268 0.9199 0.1325
O 0.7463 -0.0188 3.5743
F -0.4361 3.1397 0.1183
S 0.7675 -1.7729 -2.4766
H 2.5960 -0.6686 -0.7662
O -1.1910 -0.9698 4.1596
C 1.9635 0.1420 -0.4100

Structure: O=C(O)[C@@H]1CCC[C@@H]2SCCCC[C@@]2(Br)[C@@H]1OC(F)(F)F

39
C13H18BrF3O3S
H -4.2436 -0.9006 0.7346
C -2.1474 -1.4072 0.7021
H -3.7465 1.5165 1.6401
O 0.7134 -2.0592 -0.2176
H -1.8674 1.4002 -1.3357
C 2.2550 1.3052 -1.0892
H 3.3045 1.5781 -0.9753
H -2.5456 -0.7533 -1.3340
O 2.5218 0.1634 1.8980
C 1.2072 -2.7877 0.7886
C -3.3135 -0.5587 1.1959
H 2.5488 -0.8137 -1.1600
H -3.5655 1.1923 -0.0705
C -0.0125 2.4027 -1.1429
H -2.4332 -2.4567 0.7841
C 2.9362 -0.0760 0.7936
F 0.8500 -4.0472 0.5879
H -0.5251 3.3345 -0.9035
H -1.3106 -1.2742 1.3823
H 2.0694 1.2369 -2.1596
C -3.1760 0.9373 0.9154
H 1.8314 3.3581 -0.6813
S -1.4890 1.5890 0.9884
H -3.4196 -0.7175 2.2698
H 1.2913 2.2875 0.5908
Br -0.0950 -0.3863 -2.8881
H 0.4692 -0.3312 0.9086
O 4.2399 -0.2763 0.5312
F 0.7634 -2.4113 1.9880
H -1.4356 -2.0926 -1.2069
C -1.7106 -1.1476 -0.7497
C -0.5226 -0.1821 -0.9549
H 0.1110 2.3714 -2.2271
C 1.3648 2.3903 -0.4956
C 0.6940 -0.6120 -0.1216
H 4.7029 -0.1973 1.3751
C 2.1012 -0.0993 -0.4707
F 2.5470 -2.7544 0.8459
C -0.9629 1.2787 -0.7361

Structure: O=C(O)[C@@H]1CCC[C@@H]2SCCCC[C@]2(Br)[C@H]1OC(F)(F)F

48
C16H27NO2S2
C -1.6715 1.4454 -2.5959
C -2.4326 0.1032 -0.1258
H 3.6595 -4.0125 2.0076
H 2.0817 -1.1481 -0.4047
C -1.7538 2.1673 -1.2519
H -3.6628 0.6471 -2.5751
C -1.3819 1.2523 -0.0732
H 0.1040 -0.2023 -0.6356
C 0.0894 0.7254 -0.0594
H -1.9081 2.1461 -3.3977
C -2.3540 -0.8244 1.0563
H -1.4470 -1.1857 -1.5484
H 2.0795 -3.8058 -0.5882
C -2.6385 0.2655 -2.6184
O -2.0228 -1.9822 1.0297
H -0.1402 -0.3533 1.7922
O -2.7262 -0.2078 2.1990
H -1.5666 1.7997 0.8536
H 0.4827 4.8011 0.2572
H -3.4074 0.5931 -0.0342
C 1.9672 -0.1295 1.4793
C 0.5333 0.3900 1.3683
C 1.3796 2.8539 -0.0701
H -2.5445 -0.2813 -3.5569
H 2.1814 -0.3603 2.5256
C 2.1119 -3.8145 0.5029
H -2.8029 2.4356 -1.1014
C 0.1660 3.7668 0.1197
H -3.1636 -1.4513 -1.4125
C -2.4028 -0.6713 -1.4398
H 2.0984 3.3584 -0.7153
H 0.4281 1.2815 1.9938
H 1.8671 2.7024 0.8957
H 0.3687 -2.5114 0.6627
C 2.2278 -1.3789 0.6515
C 3.5569 -3.6926 0.9719
S 3.9701 -1.9210 0.8454
H 1.6625 -4.7465 0.8462
H 1.3336 -2.6463 2.1334
H -2.6469 -0.8653 2.9020
H -0.4196 3.4941 0.9959
H 2.6667 0.6476 1.1712
H -0.6534 1.0937 -2.7780
H 0.8815 1.7229 -1.6567
C 1.3881 -2.5898 1.0417
N 1.1034 1.5692 -0.6836
S -0.8912 3.7837 -1.3385
H 4.2491 -4.2640 0.3582

Structure: O=C(O)[C@@H]1CCC[C@@H]2SCCN[C@@H](CC[C@@H]3CCCS3)[C@@H]21

50
C16H26F3NO4
C -3.8587 3.9823 -2.9355
C -2.1069 1.4045 -1.0846
C 0.1046 0.1262 -1.1297
C 0.9219 0.0454 2.7144
H 2.5045 -0.5282 4.0289
H 3.0335 -0.2810 0.4346
H -0.1101 1.3949 1.4009
H -2.5658 0.6077 -1.6809
C 0.0126 -0.4124 0.2988
C -0.6085 1.4578 -1.3546
O -4.9223 3.4652 -2.1312
C 2.3837 -0.3330 2.9614
F -1.7319 -4.2835 -0.5794
H -4.5465 3.1503 -0.1185
H 1.1590 0.2507 -1.3922
O 4.6642 -3.0872 0.4901
H -0.1604 2.2369 -0.7330
C -0.9817 -3.6028 0.2687
O 5.1679 -1.1397 -0.4935
F -0.1853 -4.4702 0.9122
C -2.8089 2.7111 -1.3902
H 2.0345 -1.8488 -1.1568
H -4.7251 1.6904 -1.1156
H 2.1568 -3.1628 0.0034
H -3.5679 4.9679 -2.5625
H -2.9375 2.2544 -3.3616
H 2.4234 -2.4413 2.4374
C 1.9753 -2.0917 -0.0950
H -2.2987 1.1524 -0.0383
C 0.6102 0.5809 1.3084
H -4.2075 4.0608 -3.9613
C -4.3190 2.7041 -1.0878
O -0.3005 -2.6809 -0.4069
H 1.5092 1.0403 0.8905
H -2.3337 3.5187 -0.8259
H 0.2634 -0.7914 2.9625
H 0.6792 0.8271 3.4356
C 4.4030 -1.8045 0.1556
H -0.3063 -0.6178 -1.8162
H 0.4847 -2.1672 1.4342
H -0.4491 1.7711 -2.3870
C 0.5669 -1.8312 0.4023
H 2.9999 0.5441 2.7417
H 5.5250 -3.2968 0.1070
N -2.7415 3.0832 -2.8078
C 3.0665 -1.3406 0.6790
C 2.9747 -1.5260 2.2093
F -1.7860 -3.0732 1.2051
H 3.9786 -1.6854 2.6046
H -1.0434 -0.5308 0.5591

Structure: O=C(O)[C@@H]1CCCC[C@@H](CCC[C@@H]2COCN2)[C@@H](OC(F)(F)F)C1

50
C16H26F3NO4
H 2.7620 4.4052 1.9522
C 1.7240 0.0979 -0.3928
H -0.4424 0.5091 -1.8887
H 3.5791 2.2983 4.1920
C 0.4539 -2.0351 -0.7689
H -3.2597 -3.2977 -2.4274
H -3.4123 -2.7280 -0.7811
C 0.3681 -0.6019 -0.2279
H 0.0152 -3.8980 0.2031
H 3.7317 0.0556 0.3700
H -1.4885 -1.4023 -2.7159
F -1.0357 3.5762 0.1427
H 3.7169 1.9966 1.8694
O -4.6408 -0.7450 -2.2952
C -3.4625 -0.8318 -2.9516
C 2.4540 0.2773 2.0741
C -2.1226 -0.4013 -0.8854
H -0.9516 -3.8871 -2.1599
N 1.7746 2.6321 1.5290
H -5.2791 -0.3946 -2.9291
H 0.1157 -0.6545 0.8369
C -0.5525 -3.0683 -0.2194
H 3.0852 -0.2468 2.7964
H -1.8981 -4.6062 -0.8797
H 0.8364 2.2585 1.6369
O -3.3444 -0.5204 -4.1076
H 0.4113 -2.0073 -1.8612
H 2.1226 -0.1682 -1.3765
C 2.6032 2.2339 3.7077
H 0.9871 4.4824 2.1448
O -0.8082 1.4447 -0.0704
H -2.8488 0.4064 -0.9296
H 2.8066 -1.3743 0.7543
H 1.4582 -2.3903 -0.5376
O 1.9937 3.5188 3.6551
H 1.9621 1.5678 4.2903
H 1.4215 0.0702 2.3736
F 0.0385 2.8489 -1.5793
C -2.7199 -2.7935 -1.6227
C -0.7359 0.2285 -0.8734
H -1.1152 -2.6457 0.6161
C 2.7416 -0.2854 0.6816
C 2.7156 1.7625 2.2431
C -2.3645 -1.3676 -2.0689
H -2.2964 -0.9093 0.0628
C -1.5163 -3.6540 -1.2528
H 1.6016 1.1786 -0.3838
C -0.9670 2.5896 -0.7388
C 1.8688 3.8608 2.2710
F -2.0873 2.6148 -1.4771

Structure: O=C(O)[C@@H]1CCCC[C@@H](CCC[C@@H]2COCN2)[C@H](OC(F)(F)F)C1

50
C16H26F3NO4
O -4.2657 3.0849 -3.0289
H 2.7094 -0.7729 2.7377
H 0.1317 2.0317 0.3733
C -0.3912 -2.1963 0.6076
C 3.1911 -1.5490 0.8113
F 1.4475 1.0894 3.9407
N -2.3551 1.8146 -2.7312
C -1.7549 2.5874 -0.4474
H -1.6949 2.5372 -3.0035
O 3.4588 0.8126 0.3350
C 1.7519 -3.5266 -0.0800
H -4.8329 3.0244 -1.0366
H -1.6956 -0.2224 -0.5654
H -0.1052 1.4767 -1.2709
H -0.2889 -2.5056 1.6499
H 0.1383 -2.9062 -1.3457
H -3.3275 1.2286 -1.0017
H 2.0083 -4.3713 -0.7212
F -0.5310 0.5672 4.6234
H 1.3523 0.7038 1.4186
H 1.9103 -3.8748 0.9443
H -1.4634 -2.2140 0.4045
H -1.3676 3.5458 -0.8077
H -0.2783 -4.1664 -0.2075
C 0.2065 0.7720 3.5429
O 5.0634 -0.6141 -0.2890
O 0.1629 -0.3199 2.7864
C 2.1708 -1.2242 1.9038
C 0.1110 -0.7503 0.4277
H 2.2748 -1.7330 -1.1610
H 5.4175 0.2183 -0.6272
C 2.7200 -2.3814 -0.4049
H 3.6220 -2.7882 -0.8608
C 0.9971 -0.3086 1.5839
H 1.7664 -2.1645 2.2784
C -2.8536 2.1337 -1.3880
C -1.0446 0.2250 0.1884
H -3.3077 2.1454 -4.5807
C -0.6022 1.5970 -0.3054
C -3.5403 1.9631 -3.5353
H 3.9641 -2.1474 1.2996
H 0.7394 -0.7001 -0.4642
H -1.6370 0.3206 1.1026
H -2.1934 2.7797 0.5354
C 3.8830 -0.3147 0.2918
F -0.2732 1.8616 2.9209
C -3.9424 3.1938 -1.6436
C 0.2689 -3.2264 -0.3069
H -3.5700 4.2026 -1.4539
H -4.1507 1.0610 -3.4394

Structure: O=C(O)[C@@H]1CCCC[C@@H](CCC[C@H]2COCN2)[C@@H](OC(F)(F)F)C1